**Vibrations, computed (gas phase, harmonic)**

NCc1csc(C2CC2)n1, C7H10N2S

Vibrational wavenumbers, cm⁻¹: 41, 69, 111, 145, 188, 253, 332, 346, 361, 384, 558, 581, 624, 704, 734, 758, 804, 831, 858, 899, 905, 914, 915, 986, 1060, 1090, 1105, 1108, 1124, 1132, 1147, 1184, 1212, 1227, 1352, 1370, 1397, 1421, 1464, 1489, 1506, 1531, 1568, 1669, 3056, 3105, 3150, 3153, 3188, 3243, 3254, 3256, 3493, 3575
Zero-point energy: 102.8 kcal/mol
Entropy at 298.15 K (vibrations below 60 cm^-1 counted as 60): 412.4 J/(mol K)
Rotational constants (GHz): 1.686, 0.859, 0.615

C#C/C(=C/C=C)C(=O)C=C, C9H8O

Vibrational wavenumbers, cm⁻¹: 33, 74, 112, 138, 156, 174, 263, 307, 339, 374, 450, 482, 523, 566, 614, 625, 665, 669, 752, 825, 936, 955, 969, 992, 1015, 1036, 1072, 1102, 1148, 1238, 1314, 1324, 1361, 1440, 1454, 1602, 1655, 1661, 1728, 2150, 3146, 3153, 3156, 3207, 3228, 3249, 3256, 3460
Zero-point energy: 86.0 kcal/mol
Entropy at 298.15 K (vibrations below 60 cm^-1 counted as 60): 422.6 J/(mol K)
Rotational constants (GHz): 1.805, 0.964, 0.640

OB(O)[C@@H]1CCSC[C@@H]1B(O)O, C5H12B2O4S

Vibrational wavenumbers, cm⁻¹: 42, 74, 84, 106, 152, 169, 219, 254, 273, 311, 338, 417, 424, 433, 447, 514, 547, 579, 620, 637, 668, 698, 706, 751, 780, 802, 848, 899, 956, 975, 1003, 1015, 1032, 1039, 1055, 1094, 1109, 1143, 1174, 1198, 1225, 1267, 1282, 1301, 1315, 1341, 1372, 1399, 1417, 1422, 1434, 1468, 1475, 1487, 2968, 3026, 3033, 3035, 3038, 3078, 3093, 3106, 3657, 3842, 3870, 3879
Zero-point energy: 120.7 kcal/mol
Entropy at 298.15 K (vibrations below 60 cm^-1 counted as 60): 461.8 J/(mol K)
Rotational constants (GHz): 1.166, 0.639, 0.525

c1ccc(CNc2ccncn2)cc1, C11H11N3

Vibrational wavenumbers, cm⁻¹: 25, 36, 50, 153, 174, 240, 259, 323, 380, 410, 444, 462, 522, 557, 564, 626, 650, 695, 708, 741, 791, 808, 833, 848, 863, 922, 981, 991, 998, 1007, 1016, 1018, 1020, 1048, 1096, 1100, 1135, 1173, 1196, 1197, 1223, 1230, 1296, 1313, 1338, 1349, 1376, 1399, 1429, 1468, 1489, 1492, 1533, 1563, 1614, 1635, 1642, 1655, 3011, 3085, 3165, 3176, 3182, 3183, 3191, 3199, 3209, 3218, 3646
Zero-point energy: 127.8 kcal/mol
Entropy at 298.15 K (vibrations below 60 cm^-1 counted as 60): 442.0 J/(mol K)
Rotational constants (GHz): 1.605, 0.383, 0.362

C=C/C=C(\C(=O)S)c1ccc(F)cc1, C11H9FOS

Vibrational wavenumbers, cm⁻¹: 30, 53, 62, 89, 136, 163, 178, 245, 297, 312, 335, 371, 384, 421, 424, 465, 482, 539, 580, 617, 639, 666, 734, 739, 828, 831, 850, 884, 934, 937, 951, 960, 969, 979, 1032, 1035, 1074, 1113, 1179, 1211, 1268, 1287, 1303, 1319, 1324, 1358, 1436, 1456, 1549, 1619, 1635, 1657, 1668, 1728, 2704, 3138, 3146, 3190, 3191, 3217, 3218, 3220, 3247
Zero-point energy: 105.2 kcal/mol
Entropy at 298.15 K (vibrations below 60 cm^-1 counted as 60): 480.6 J/(mol K)
Rotational constants (GHz): 0.958, 0.368, 0.288